Calculated conformers (gas phase, atoms numbered as in the SMILES, hydrogens last, from a machine-learned potential, ±0.1 kcal/mol):

N[C@H](/N=N/[C@@H]1CC[C@H]2CSC[C@@H]2C1)S(=O)(=O)c1ncc(O)nn1

conformer	shape	ΔE (kcal/mol)
1	H24-N1-C2-N3 177°; N1-C2-N3-N4 131°; N3-N4-C5-C6 -111°; N1-C2-S14-O15 -172°; C2-S14-C17-N18 118°; N4 on C5 equatorial; C9 on C8 equatorial; C11 on C12 equatorial	0.00
2	H24-N1-C2-N3 179°; N1-C2-N3-N4 127°; N3-N4-C5-C6 -115°; N1-C2-S14-O15 -40°; C2-S14-C17-N18 122°; N4 on C5 equatorial; C9 on C8 equatorial; C11 on C12 equatorial	0.03
3	H24-N1-C2-N3 51°; N1-C2-N3-N4 -24°; N3-N4-C5-C6 -131°; N1-C2-S14-O15 -38°; C2-S14-C17-N18 -63°; N4 on C5 equatorial; C9 on C8 equatorial; C11 on C12 equatorial	0.27
4	H24-N1-C2-N3 173°; N1-C2-N3-N4 -29°; N3-N4-C5-C6 -127°; N1-C2-S14-O15 -174°; C2-S14-C17-N18 -66°; N4 on C5 equatorial; C9 on C8 equatorial; C11 on C12 equatorial	0.28
5	H24-N1-C2-N3 -86°; N1-C2-N3-N4 -13°; N3-N4-C5-C6 -136°; N1-C2-S14-O15 -169°; C2-S14-C17-N18 131°; N4 on C5 equatorial; C9 on C8 equatorial; C11 on C12 equatorial	0.41

N[C@H](/N=N/[C@@H]1CC[C@@H]2CSC[C@H]2C1)S(=O)(=O)c1ncc(O)nn1

conformer	shape	ΔE (kcal/mol)
1	H24-N1-C2-N3 175°; N1-C2-N3-N4 165°; N3-N4-C5-C6 -1°; N1-C2-S14-O15 -54°; C2-S14-C17-N18 56°; N4 on C5 axial; C9 on C8 equatorial; C11 on C12 equatorial	0.00
2	H24-N1-C2-N3 49°; N1-C2-N3-N4 -126°; N3-N4-C5-C6 -119°; N1-C2-S14-O15 -67°; C2-S14-C17-N18 -155°; N4 on C5 axial; C9 on C8 equatorial; C11 on C12 equatorial	0.68
3	H24-N1-C2-N3 -64°; N1-C2-N3-N4 107°; N3-N4-C5-C6 85°; N1-C2-S14-O15 -173°; C2-S14-C17-N18 -63°; N4 on C5 axial; C9 on C8 equatorial; C11 on C12 equatorial	2.17
4	H24-N1-C2-N3 36°; N1-C2-N3-N4 146°; N3-N4-C5-C6 -109°; N1-C2-S14-O15 -62°; C2-S14-C17-N18 -124°; N4 on C5 axial; C9 on C8 equatorial; C11 on C12 equatorial	4.06
5	H24-N1-C2-N3 -90°; N1-C2-N3-N4 156°; N3-N4-C5-C6 -102°; N1-C2-S14-O15 -55°; C2-S14-C17-N18 -140°; N4 on C5 axial; C9 on C8 equatorial; C11 on C12 equatorial	4.19